# Conformers, calculated (isolated molecules, atoms numbered as in the SMILES, hydrogens last, machine-learned potential, ±0.004 eV)

## CS[C@H](CO)CCCO

conformer	shape	energy above the lowest (eV)
1	C1-S2-C3-C4 72°; S2-C3-C4-O5 55°; C3-C4-O5-H16 -47°; S2-C3-C6-C7 -52°; C3-C6-C7-C8 -56°	0.000
2	C1-S2-C3-C4 -120°; S2-C3-C4-O5 58°; C3-C4-O5-H16 -54°; S2-C3-C6-C7 -64°; C3-C6-C7-C8 -75°	0.030
3	C1-S2-C3-C4 -71°; S2-C3-C4-O5 -63°; C3-C4-O5-H16 51°; S2-C3-C6-C7 177°; C3-C6-C7-C8 175°	0.037
4	C1-S2-C3-C4 -72°; S2-C3-C4-O5 -58°; C3-C4-O5-H16 49°; S2-C3-C6-C7 -69°; C3-C6-C7-C8 -175°	0.045
5	C1-S2-C3-C4 68°; S2-C3-C4-O5 54°; C3-C4-O5-H16 -43°; S2-C3-C6-C7 -60°; C3-C6-C7-C8 -81°	0.046

## CP(C)C(=C=O)C[C@H]1CO1

conformer	shape	energy above the lowest (eV)
1	C1-P2-C4-C5 -19°; P2-C4-C7-C8 80°; C4-C7-C8-C9 -141°	0.000
2	C1-P2-C4-C5 -56°; P2-C4-C7-C8 119°; C4-C7-C8-C9 -26°	0.002
3	C1-P2-C4-C5 -67°; P2-C4-C7-C8 -70°; C4-C7-C8-C9 91°	0.004
4	C1-P2-C4-C5 -60°; P2-C4-C7-C8 -67°; C4-C7-C8-C9 -144°	0.024